Computed heats of reaction (isolated molecules, 298.15 K, ±0.7 kcal/mol):

reaction	reaction enthalpy (kcal/mol)
CSC1COC(CN)C1 + C = CN + CSC1COC(C)C1	5.4
CSC1COC(CN)C1 + ClCl = CSC1COC(CN)C1Cl + Cl	-29.7
CSC1COC(CN)C1 + ClCl = CSC1COC(Cl)(CN)C1 + Cl	-36.1
CSC1COC(CN)C1 + OO = CS(=O)C1COC(CN)C1 + O	-52.0
CP(C)CC(=N)OCC(F)(F)F + C = CC(F)(F)F + COC(=N)CP(C)C	0.1
CP(C)CC(=N)OCC(F)(F)F + [H][H] = CP(C)CC(N)OCC(F)(F)F	-12.4
CP(C)CC(=N)OCC(F)(F)F + ClCl = CP(C)C(Cl)C(=N)OCC(F)(F)F + Cl	-25.7
CP(C)CC(=N)OCC(F)(F)F + ClCl = CP(C)CC(=N)OC(Cl)C(F)(F)F + Cl	-26.1
CP(C)CC(=N)OCC(F)(F)F + C = CCP(C)C + N=COCC(F)(F)F	10.2
C=CC(CC(C=C)[N+](=O)[O-])C(C)C + O = C=CC(CC(C(C)O)[N+](=O)[O-])C(C)C	-11.2
C=CC(CC(C=C)[N+](=O)[O-])C(C)C + C = C=CCCC(C=C)[N+](=O)[O-] + CC(C)C	3.2
C=CC(CC(C=C)[N+](=O)[O-])C(C)C + ClCl = C=CC(CC(Cl)(C=C)[N+](=O)[O-])C(C)C + Cl	-23.4
C=CC(CC(C=C)[N+](=O)[O-])C(C)C + BrBr = C=CC(CC(C(Br)CBr)[N+](=O)[O-])C(C)C	-25.7
C=CC(CC(C=C)[N+](=O)[O-])C(C)C + Cl = C=CC(CC(C(C)C)C(C)Cl)[N+](=O)[O-]	-13.2
C=CC(CC(C=C)[N+](=O)[O-])C(C)C + BrBr = C=CC(CC(C(C)C)C(Br)CBr)[N+](=O)[O-]	-23.2
C=CC(CC(C=C)[N+](=O)[O-])C(C)C + Br = C=CC(CC(C(C)C)C(C)Br)[N+](=O)[O-]	-16.9
C=CC(CC(C=C)[N+](=O)[O-])C(C)C + Cl = C=CC(CC(CCCl)C(C)C)[N+](=O)[O-]	-12.3
OCc1cnn[nH]1 + O[N+](=O)[O-] = O=[N+]([O-])c1nn[nH]c1CO + O	-26.8
OCc1cnn[nH]1 + ClCl = OC(Cl)c1cnn[nH]1 + Cl	-31.1
OCc1cnn[nH]1 = O=Cc1cnn[nH]1 + [H][H]	15.6
OCc1cnn[nH]1 + ClCl = OCc1[nH]nnc1Cl + Cl	-26.6
OCc1cnn[nH]1 + C = CO + Cc1cnn[nH]1	4.1
CN(C)N1CC(c2ccccc2)CC1=O + ClCl = CN(C)N1C(=O)CC(c2ccccc2)C1Cl + Cl	-34.1
CN(C)N1CC(c2ccccc2)CC1=O + ClCl = CN(C)N1CC(c2ccc(Cl)cc2)CC1=O + Cl	-29.2
CN(C)N1CC(c2ccccc2)CC1=O + O[N+](=O)[O-] = CN(C)N1CC(c2ccc([N+](=O)[O-])cc2)CC1=O + O	-30.3
CN(C)N1CC(c2ccccc2)CC1=O + ClCl = CN(C)N1CC(Cl)(c2ccccc2)CC1=O + Cl	-29.7
CN(C)N1CC(c2ccccc2)CC1=O + ClCl = CN(C)N1CC(c2ccccc2Cl)CC1=O + Cl	-29.9
CN(C)N1CC(c2ccccc2)CC1=O + O[N+](=O)[O-] = CN(C)N1CC(c2cccc([N+](=O)[O-])c2)CC1=O + O	-30.4
C=CCCCCOO + ClCl = C=CC(Cl)CCCOO + Cl	-31.1
C=CCCCCOO + O = OCCCCCCOO	-7.7
C=CCCCCOO + Cl = OOCCCCCCCl	-14.9
C=CCCCCOO + ClCl = C=CCCC(Cl)COO + Cl	-31.0
C=CCCCCOO = C=CCCCC=O + O	-59.7
C=CCCCCOO + C=CC=C = OOCCCCC1CC=CCC1	-39.4
C=CCCCCOO + O = CC(O)CCCCOO	-14.1
C=CCCCCOO + [H][H] = CCCCCCOO	-30.1
CC(=O)CN(C)C(=O)CC(C)(C)C + [H][H] = CC(O)CN(C)C(=O)CC(C)(C)C	-14.9
CC(=O)CN(C)C(=O)CC(C)(C)C + C = CC(C)C + CCC(=O)N(C)CC(C)=O	4.2
CC(=O)CN(C)C(=O)CC(C)(C)C + CO = COC(C)(O)CN(C)C(=O)CC(C)(C)C	-11.3
CC(=O)CN(C)C(=O)CC(C)(C)C + CN = CN=C(C)CN(C)C(=O)CC(C)(C)C + O	-0.1
CC(=O)CN(C)C(=O)CC(C)(C)C + C = CC(=O)CN(C)C=O + CCC(C)(C)C	7.2
CC(=O)CN(C)C(=O)CC(C)(C)C + O = CN(CC(C)(O)O)C(=O)CC(C)(C)C	-7.8
CC(=O)CN(C)C(=O)CC(C)(C)C + C#N = CN(CC(C)(O)C#N)C(=O)CC(C)(C)C	-14.5
CC(=O)CN(C)C(=O)CC(C)(C)C + O = CC(C)(C)CC(=O)O + CNCC(C)=O	5.8
COC(=O)CCCCCC1CC1 + O = CO + O=C(O)CCCCCC1CC1	5.0
COC(=O)CCCCCC1CC1 + C = CCCC(=O)OC + CCCC1CC1	2.9
COC(=O)CCCCCC1CC1 + [H][H] = CCCCCCCCC(=O)OC	-35.8
COC(=O)CCCCCC1CC1 + ClCl = COC(=O)CCCC(Cl)CC1CC1 + Cl	-31.9
COC(=O)CCCCCC1CC1 + C = CCC1CC1 + CCCCC(=O)OC	2.8
COC(=O)CCCCCC1CC1 + [H][H] = COC(=O)CCCCCC(C)C	-37.0
COC(=O)CCCCCC1CC1 + ClCl = COC(=O)CC(Cl)CCCC1CC1 + Cl	-30.3